**Computed conformers (isolated molecules, atoms numbered as in the SMILES, hydrogens last, machine-learned potential, ±0.4 kJ/mol)**

**CN(c1cncs1)[C@]1(Br)C[C@@H](F)CCCN[C@@]1(S)S(N)(=O)=O**

conformer: shape, relative energy (kJ/mol)
1: C1-N2-C3-C4 -108°; C1-N2-C8-Br9 -39°; N16-C17-S18-H38 169°; N16-C17-S19-N20 -52°; C17-S19-N20-H39 -68°, 0.0
2: C1-N2-C3-C4 -110°; C1-N2-C8-Br9 -47°; N16-C17-S18-H38 71°; N16-C17-S19-N20 -174°; C17-S19-N20-H39 -101°, 4.9
3: C1-N2-C3-C4 -102°; C1-N2-C8-Br9 -40°; N16-C17-S18-H38 -56°; N16-C17-S19-N20 -41°; C17-S19-N20-H39 124°, 17.6
4: C1-N2-C3-C4 -123°; C1-N2-C8-Br9 -39°; N16-C17-S18-H38 160°; N16-C17-S19-N20 -49°; C17-S19-N20-H39 -130°, 18.9
5: C1-N2-C3-C4 -59°; C1-N2-C8-Br9 156°; N16-C17-S18-H38 146°; N16-C17-S19-N20 -43°; C17-S19-N20-H39 -73°, 22.9

**CN(/C=C\c1ccncc1)CBr**

1: C1-N2-C3-C4 -12°; C3-C4-C5-C6 -49°; C1-N2-C11-Br12 75°, 0.0
2: C1-N2-C3-C4 -166°; C3-C4-C5-C6 -156°; C1-N2-C11-Br12 -67°, 1.0

**Fc1ccc(Cc2cccc(S)c2)cc1**

1: C4-C5-C6-C7 -131°; C5-C6-C7-C8 63°; C10-C11-S12-H23 0°, 0.0
2: C4-C5-C6-C7 -119°; C5-C6-C7-C8 -116°; C10-C11-S12-H23 176°, 0.0
3: C4-C5-C6-C7 -58°; C5-C6-C7-C8 117°; C10-C11-S12-H23 2°, 0.2
4: C4-C5-C6-C7 -65°; C5-C6-C7-C8 -67°; C10-C11-S12-H23 -3°, 0.3

**O=[N+]([O-])[C@H]1CC[C@@H](Cl)C1**

1: O1-N2-C4-C5 134°, 0.0
2: O1-N2-C4-C5 -70°, 2.3
3: O1-N2-C4-C5 2°, 5.0

**OB(O)[C@H]1CCCCCCN1**

1: H12-O1-B2-O3 0°; O1-B2-O3-H13 178°; O1-B2-C4-C5 -152°, 0.0
2: H12-O1-B2-O3 -1°; O1-B2-O3-H13 176°; O1-B2-C4-C5 13°, 8.1
3: H12-O1-B2-O3 0°; O1-B2-O3-H13 1°; O1-B2-C4-C5 -118°; hydrogen bond N11-H···O1 2.30 Å, 9.3
4: H12-O1-B2-O3 0°; O1-B2-O3-H13 -1°; O1-B2-C4-C5 -142°, 11.4
5: H12-O1-B2-O3 -1°; O1-B2-O3-H13 -1°; O1-B2-C4-C5 -128°; hydrogen bond N11-H···O1 2.18 Å, 11.6

**CN[C@H]1CCC[C@@H]1C#N**

1: C1-N2-C3-C4 169°, 0.0
2: C1-N2-C3-C4 -73°, 4.0
3: C1-N2-C3-C4 -44°, 10.4
4: C1-N2-C3-C4 -45°, 16.4